Geometry, calculated (gas phase, Å, at the energy minimum):

**NC[C@H]1COCO1, C4H9NO2**

Rotational constants (GHz): 4.941, 2.145, 1.961

16
NC[C@H]1COCO1
H 2.6290 -0.3312 -1.0353
C -0.4201 -0.0119 1.3754
H 0.6357 -1.7220 -1.4677
H -2.1426 1.9999 -0.3335
H 0.5824 0.3885 1.5397
N 1.7164 -0.0190 -0.7353
C 0.8243 -1.1573 -0.5492
H -0.7101 -0.6641 2.1934
O -1.0549 0.3347 -0.8373
H -1.2115 -1.5178 0.0232
H -0.3576 2.1383 -0.1273
C -1.2338 1.4859 -0.0332
C -0.5054 -0.6855 0.0052
O -1.3713 1.0399 1.2841
H 1.2736 -1.8456 0.1702
H 1.3460 0.5670 -1.4723

**O=C(O)C[C@H]1COCO1, C5H8O4**

Rotational constants (GHz): 4.151, 0.924, 0.853

17
O=C(O)C[C@H]1COCO1
O 1.8727 -0.7933 -1.5413
C -0.1938 0.3660 -1.1150
C 1.0575 0.0305 -1.8713
O 1.1861 0.7725 -2.9873
H 2.0158 0.5017 -3.4007
O -1.6647 -0.2433 0.6582
H -1.0466 0.2827 -1.7882
H -0.3385 -1.5781 -0.2031
H 1.5003 0.2627 0.9212
H -2.1633 0.8863 2.2932
H -0.1442 1.4105 -0.8014
C 0.5896 -0.2335 1.2388
H 0.8409 -1.1467 1.7845
H -1.5289 -0.7615 2.6486
O -0.1529 0.6501 2.0669
C -0.3836 -0.5302 0.0920
C -1.4464 0.1235 2.0048

**O=[N+]([O-])c1ccc([C@H]2COCO2)cc1, C9H9NO4**

Rotational constants (GHz): 2.398, 0.306, 0.286

23
O=[N+]([O-])c1ccc([C@H]2COCO2)cc1
C 0.8233 -2.1976 -0.9350
C -1.0859 1.8639 -0.1040
O -3.4380 2.2893 2.5174
H -0.1423 -1.1146 2.1753
H 0.0055 -1.8481 -1.5743
H -1.3622 2.7100 -0.7128
N -2.8536 2.5253 1.4701
H 0.4998 1.1793 -1.3762
C -1.7643 1.6216 1.0805
O 2.3172 -0.4405 -0.9154
C 1.3466 -1.0481 -0.0702
O 1.9590 -2.5347 -1.7080
C 2.5117 -1.2917 -2.0356
H 1.8472 -1.4446 0.8165
H -1.9956 0.4155 2.8295
C -0.4149 -0.2870 1.5335
H 3.5740 -1.4147 -2.2265
C 0.2796 -0.0762 0.3432
C -1.4479 0.5593 1.9119
O -3.1117 3.4564 0.7220
H 0.5092 -3.0686 -0.3688
H 2.0023 -0.8588 -2.9043
C -0.0589 1.0046 -0.4687